Molecules relaxed and distorted: computed positions (Å); atoms in the order of the SMILES, hydrogens last

C=CO[C@@H](/C=C/[SiH3])C1CC1:

0.930 eV higher:
Positions:
C1 0.457 1.196 -2.583
C2 -0.593 1.642 -1.785
O3 -0.973 1.061 -0.613
C4 -0.520 -0.196 -0.292
C5 0.817 -0.113 0.440
C6 1.405 1.062 0.773
Si7 2.956 1.153 1.631
C8 -1.523 -0.814 0.639
C9 -1.563 -2.298 0.698
C10 -2.684 -1.639 0.060
H11 1.108 0.372 -2.335
H12 0.669 1.830 -3.382
H13 -1.189 2.559 -1.994
H14 -0.372 -0.768 -1.188
H15 1.285 -1.051 0.638
H16 0.921 1.996 0.524
H17 4.021 1.919 0.912
H18 3.442 -0.243 1.868
H19 2.869 1.664 3.040
H20 -1.723 -0.413 1.592
H21 -1.769 -2.934 1.597
H22 -0.786 -2.873 -0.009
H23 -2.774 -1.520 -1.020
H24 -3.616 -1.479 0.511

Relaxed:
Positions:
C1 0.424 1.249 -2.537
C2 -0.586 1.644 -1.761
O3 -1.054 1.065 -0.628
C4 -0.505 -0.195 -0.263
C5 0.830 -0.075 0.421
C6 1.401 1.068 0.815
Si7 3.020 1.105 1.709
C8 -1.498 -0.867 0.641
C9 -1.532 -2.369 0.672
C10 -2.655 -1.598 0.033
H11 1.048 0.398 -2.315
H12 0.642 1.826 -3.421
H13 -1.168 2.526 -1.992
H14 -0.394 -0.803 -1.169
H15 1.310 -1.028 0.622
H16 0.875 1.991 0.588
H17 4.007 1.928 0.981
H18 3.528 -0.277 1.824
H19 2.867 1.678 3.062
H20 -1.668 -0.351 1.575
H21 -1.716 -2.850 1.620
H22 -0.856 -2.900 0.018
H23 -2.721 -1.606 -1.045
H24 -3.602 -1.559 0.548

FC[C@@H]1C[C@@H]1Cl:

Relaxed:
Positions:
F1 0.387 1.824 1.576
C2 0.444 0.467 1.295
C3 -0.528 0.134 0.213
C4 -0.305 -1.122 -0.594
C5 -0.142 0.218 -1.231
Cl6 1.465 0.747 -1.691
H7 1.464 0.231 0.994
H8 0.201 -0.067 2.213
H9 -1.551 0.405 0.431
H10 -1.158 -1.722 -0.873
H11 0.604 -1.672 -0.397
H12 -0.882 0.557 -1.935

0.656 eV higher:
Positions:
F1 0.430 1.784 1.558
C2 0.421 0.437 1.263
C3 -0.601 0.112 0.282
C4 -0.237 -1.173 -0.672
C5 -0.112 0.189 -1.182
Cl6 1.401 0.756 -1.687
H7 1.459 0.200 0.988
H8 0.165 -0.101 2.231
H9 -1.633 0.335 0.394
H10 -1.153 -1.722 -0.827
H11 0.619 -1.631 -0.383
H12 -0.864 0.480 -1.975

CSC[C@@H](O)CC(=O)OO:

Relaxed:
Positions:
C1 2.306 -1.945 0.256
S2 1.827 -1.048 1.745
C3 0.697 0.161 1.024
C4 -0.618 -0.463 0.576
O5 -1.262 -1.117 1.648
C6 -1.599 0.588 0.085
C7 -1.127 1.252 -1.173
O8 -0.447 0.761 -2.042
O9 -1.577 2.516 -1.245
O10 -1.165 3.128 -2.479
H11 1.469 -2.483 -0.178
H12 2.728 -1.260 -0.476
H13 3.068 -2.661 0.555
H14 0.502 0.890 1.812
H15 1.196 0.664 0.194
H16 -0.422 -1.163 -0.241
H17 -0.587 -1.645 2.093
H18 -1.786 1.334 0.856
H19 -2.549 0.102 -0.138
H20 -0.656 2.390 -2.875

0.331 eV higher:
Positions:
C1 2.282 -1.944 0.295
S2 1.793 -1.077 1.750
C3 0.681 0.157 1.008
C4 -0.627 -0.425 0.560
O5 -1.259 -1.078 1.608
C6 -1.616 0.583 0.111
C7 -1.148 1.262 -1.171
O8 -0.501 0.768 -2.012
O9 -1.593 2.514 -1.255
O10 -1.178 3.130 -2.492
H11 1.511 -2.466 -0.148
H12 2.720 -1.283 -0.475
H13 3.047 -2.668 0.575
H14 0.479 0.862 1.807
H15 1.231 0.664 0.188
H16 -0.411 -1.160 -0.221
H17 -0.600 -1.650 2.108
H18 -1.791 1.341 0.879
H19 -2.526 0.102 -0.110
H20 -0.636 2.397 -2.897

C=C[C@@H](CCl)C[C@@H](C=C)CC(=O)O:

2.473 eV higher:
Positions:
C1 2.197 0.624 2.015
C2 1.703 -0.361 1.268
C3 1.458 -0.265 -0.211
C4 2.388 -1.249 -0.909
Cl5 2.334 -1.071 -2.690
C6 -0.008 -0.560 -0.535
C7 -0.965 0.527 -0.059
C8 -0.906 1.798 -0.861
C9 -0.252 1.700 -1.864
C10 -2.420 0.017 -0.068
C11 -2.622 -1.095 0.920
O12 -2.794 -2.257 0.657
O13 -2.561 -0.646 2.194
H14 2.456 1.582 1.580
H15 2.353 0.501 3.077
H16 1.447 -1.308 1.734
H17 1.718 0.741 -0.543
H18 3.421 -1.083 -0.618
H19 2.112 -2.279 -0.691
H20 -0.274 -1.511 -0.063
H21 -0.131 -0.710 -1.609
H22 -0.722 0.779 0.978
H23 -1.474 2.625 -0.443
H24 -0.314 2.941 -2.517
H25 0.322 1.211 -2.487
H26 -3.092 0.836 0.193
H27 -2.681 -0.355 -1.056
H28 -2.679 -1.421 2.758

Relaxed:
Positions:
C1 2.197 0.624 2.015
C2 1.703 -0.361 1.268
C3 1.458 -0.265 -0.211
C4 2.388 -1.249 -0.909
Cl5 2.334 -1.071 -2.690
C6 -0.008 -0.560 -0.535
C7 -0.965 0.527 -0.059
C8 -0.906 1.798 -0.861
C9 -0.267 1.986 -2.014
C10 -2.420 0.017 -0.068
C11 -2.622 -1.095 0.920
O12 -2.794 -2.257 0.657
O13 -2.561 -0.646 2.194
H14 2.456 1.582 1.580
H15 2.353 0.501 3.077
H16 1.447 -1.308 1.734
H17 1.718 0.741 -0.543
H18 3.421 -1.083 -0.618
H19 2.112 -2.279 -0.691
H20 -0.274 -1.511 -0.063
H21 -0.131 -0.710 -1.609
H22 -0.722 0.779 0.978
H23 -1.474 2.625 -0.443
H24 -0.314 2.941 -2.517
H25 0.322 1.211 -2.487
H26 -3.092 0.836 0.193
H27 -2.681 -0.355 -1.056
H28 -2.679 -1.421 2.758

CO/C(C)=C\[S@@](C)=O:

Relaxed:
Positions:
C1 -0.744 0.560 2.254
O2 -0.664 0.150 0.895
C3 0.517 0.374 0.248
C4 1.304 1.595 0.596
C5 0.856 -0.483 -0.720
S6 -0.032 -1.987 -1.019
C7 -1.312 -1.278 -2.067
O8 0.837 -2.801 -1.903
H9 -0.660 1.641 2.353
H10 0.027 0.075 2.853
H11 -1.721 0.243 2.601
H12 2.154 1.680 -0.075
H13 0.690 2.492 0.502
H14 1.680 1.550 1.617
H15 1.728 -0.347 -1.344
H16 -0.834 -0.809 -2.924
H17 -1.878 -0.556 -1.481
H18 -1.950 -2.098 -2.387

0.834 eV higher:
Positions:
C1 -0.744 0.560 2.254
O2 -0.522 0.177 0.817
C3 0.517 0.374 0.248
C4 1.304 1.595 0.596
C5 0.856 -0.483 -0.720
S6 -0.032 -1.987 -1.019
C7 -1.312 -1.278 -2.067
O8 0.837 -2.801 -1.903
H9 -0.660 1.641 2.353
H10 0.027 0.075 2.853
H11 -1.721 0.243 2.601
H12 2.154 1.680 -0.075
H13 0.690 2.492 0.502
H14 1.680 1.550 1.617
H15 1.728 -0.347 -1.344
H16 -0.834 -0.809 -2.924
H17 -1.878 -0.556 -1.481
H18 -1.950 -2.098 -2.387

N#Cc1ccc(-c2ccc(S)o2)cc1:

3.100 eV higher:
Positions:
N1 -1.518 -2.027 5.043
C2 -1.196 -1.501 4.091
C3 -0.860 -1.100 2.744
C4 -1.512 -1.610 1.590
C5 -1.199 -1.107 0.283
C6 -0.215 -0.140 0.189
C7 0.098 0.234 -1.264
C8 -0.268 0.145 -2.523
C9 0.369 0.919 -3.357
C10 1.185 1.743 -2.501
S11 2.284 2.984 -2.935
O12 1.187 1.294 -1.259
C13 0.540 0.456 1.284
C14 0.181 -0.147 2.651
H15 -2.168 -2.400 1.734
H16 -1.612 -1.544 -0.618
H17 -0.970 -0.808 -2.601
H18 0.395 0.935 -4.381
H19 3.491 2.414 -2.741
H20 1.227 1.147 1.036
H21 0.712 0.218 3.355

Relaxed:
Positions:
N1 -1.391 -2.007 5.064
C2 -1.132 -1.606 4.008
C3 -0.814 -1.106 2.704
C4 -1.485 -1.600 1.582
C5 -1.176 -1.113 0.326
C6 -0.194 -0.129 0.165
C7 0.130 0.370 -1.162
C8 -0.282 0.022 -2.416
C9 0.425 0.866 -3.319
C10 1.215 1.670 -2.558
S11 2.262 2.991 -2.983
O12 1.038 1.383 -1.235
C13 0.471 0.362 1.292
C14 0.165 -0.123 2.554
H15 -2.243 -2.359 1.707
H16 -1.702 -1.495 -0.537
H17 -0.988 -0.749 -2.667
H18 0.373 0.878 -4.394
H19 3.419 2.363 -2.728
H20 1.227 1.124 1.174
H21 0.681 0.256 3.425

CC(=O)C[C@@H](CO)NC(C)=O:

Relaxed:
Positions:
C1 -1.156 2.951 1.263
C2 -1.525 1.505 1.109
O3 -2.676 1.123 1.093
C4 -0.381 0.518 0.977
C5 -0.727 -0.619 0.020
C6 -1.125 -0.084 -1.365
O7 -0.436 1.083 -1.744
N8 0.358 -1.600 -0.030
C9 1.562 -1.381 -0.600
C10 2.579 -2.482 -0.449
O11 1.835 -0.349 -1.205
H12 -0.712 3.286 0.324
H13 -2.036 3.544 1.492
H14 -0.403 3.070 2.041
H15 0.521 1.027 0.647
H16 -0.190 0.111 1.973
H17 -1.591 -1.156 0.413
H18 -0.998 -0.886 -2.099
H19 -2.179 0.183 -1.329
H20 0.501 0.838 -1.743
H21 0.230 -2.464 0.463
H22 3.352 -2.142 0.238
H23 3.043 -2.658 -1.414
H24 2.154 -3.410 -0.072

0.566 eV higher:
Positions:
C1 -1.153 2.966 1.269
C2 -1.513 1.432 1.125
O3 -2.692 1.112 1.106
C4 -0.347 0.514 0.943
C5 -0.704 -0.613 0.021
C6 -1.146 -0.058 -1.371
O7 -0.422 1.083 -1.743
N8 0.360 -1.577 0.008
C9 1.564 -1.403 -0.587
C10 2.590 -2.479 -0.499
O11 1.821 -0.319 -1.170
H12 -0.707 3.279 0.295
H13 -2.042 3.547 1.466
H14 -0.410 3.073 2.049
H15 0.545 1.026 0.653
H16 -0.194 0.131 1.988
H17 -1.596 -1.125 0.420
H18 -0.983 -0.877 -2.086
H19 -2.208 0.203 -1.308
H20 0.487 0.788 -1.752
H21 0.230 -2.464 0.468
H22 3.351 -2.138 0.243
H23 3.028 -2.647 -1.366
H24 2.131 -3.392 -0.061